**Computed effects of one substituent (isolated molecules, 298.15 K, machine-learned potential, ±0.6 kcal/mol)**

**Bond dissociation enthalpy**

| substituent | molecule | product | bond dissociation enthalpy (kcal/mol) |
| --- | --- | --- | --- |
| methoxymethyl | COCC(O)(O)Cc1ccccc1 | COCC([O])(O)Cc1ccccc1 + [H] | 106.1 |
| cyano | N#CC(O)(O)Cc1ccccc1 | N#CC([O])(O)Cc1ccccc1 + [H] | 110.6 |
| methoxy | COC(O)(O)Cc1ccccc1 | COC([O])(O)Cc1ccccc1 + [H] | 111.2 |
| isopropyl | CC(C)C(O)(O)Cc1ccccc1 | CC(C)C([O])(O)Cc1ccccc1 + [H] | 106.4 |
| 4-pyridyl | OC(O)(Cc1ccccc1)c1ccncc1 | [O]C(O)(Cc1ccccc1)c1ccncc1 + [H] | 107.7 |
| H | OC(O)Cc1ccccc1 | [O]C(O)Cc1ccccc1 + [H] | 106.6 |

**Deprotonation enthalpy**

| substituent | molecule | product | deprotonation enthalpy (kcal/mol) |
| --- | --- | --- | --- |
| benzyl | COC(N)C(=O)NCCc1ccccc1 | COC([NH-])C(=O)NCCc1ccccc1 | 369.8 |
| formyl | COC(N)C(=O)NCC=O | COC([NH-])C(=O)NCC=O | 367.4 |
| cyano | COC(N)C(=O)NCC#N | COC([NH-])C(=O)NCC#N | 365.5 |
| isopropyl | COC(N)C(=O)NCC(C)C | COC([NH-])C(=O)NCC(C)C | 371.7 |
| trifluoromethyl | COC(N)C(=O)NCC(F)(F)F | COC([NH-])C(=O)NCC(F)(F)F | 366.3 |
| carboxy | COC(N)C(=O)NCC(=O)O | COC([NH-])C(=O)NCC(=O)O | 360.3 |
| methoxy | COCNC(=O)C(N)OC | COCNC(=O)C([NH-])OC | 370.1 |
| mercapto | COC(N)C(=O)NCS | COC([NH-])C(=O)NCS | 367.8 |
| fluoro | COC(N)C(=O)NCF | COC([NH-])C(=O)NCF | 367.2 |
| H | CNC(=O)C(N)OC | CNC(=O)C([NH-])OC | 374.1 |
| ethynyl | C#CCNC(=O)C(N)OC | C#CCNC(=O)C([NH-])OC | 369.9 |
| acetamido | COC(N)C(=O)NCNC(C)=O | COC([NH-])C(=O)NCNC(C)=O | 365.6 |

**Proton affinity**

| substituent | molecule | product | proton affinity (kcal/mol) |
| --- | --- | --- | --- |
| methylthio | C=CC(OC(=O)CP(C)C)SC | C=CC([OH+]C(=O)CP(C)C)SC | 193.4 |
| phenyl | C=CC(OC(=O)CP(C)C)c1ccccc1 | C=CC([OH+]C(=O)CP(C)C)c1ccccc1 | 195.9 |
| mercapto | C=CC(S)OC(=O)CP(C)C | C=CC(S)[OH+]C(=O)CP(C)C | 189.7 |
| tert-butyl | C=CC(OC(=O)CP(C)C)C(C)(C)C | C=CC([OH+]C(=O)CP(C)C)C(C)(C)C | 195.7 |
| H | C=CCOC(=O)CP(C)C | C=CC[OH+]C(=O)CP(C)C | 191.0 |
| carboxy | C=CC(OC(=O)CP(C)C)C(=O)O | C=CC([OH+]C(=O)CP(C)C)C(=O)O | 191.7 |